# Enthalpies of homolysis of C=CC1CCC1COC, computed (isolated molecules, 298.15 K, ±2 kJ/mol)

| bond | radicals formed | enthalpy of homolysis (kJ/mol) |
| --- | --- | --- |
| C-O | C=CC1CCC1C[O] + [CH3] | 348.7 |
| C-O | [CH2]C1CCC1C=C + C[O] | 355.8 |
| C-H | C=C[C]1CCC1COC + [H] | 357.1 |
| C-C | C=CC1[CH]CC1 + [CH2]OC | 371.0 |
| C-H | C=CC1CCC1[CH]OC + [H] | 392.4 |
| C-H | [CH2]OCC1CCC1C=C + [H] | 402.3 |
| C-H | C=CC1CC[C]1COC + [H] | 419.7 |
| C-H | C=CC1[CH]CC1COC + [H] | 421.9 |
| C-H | C=CC1C[CH]C1COC + [H] | 423.8 |
| C-C | [CH]=C + COCC1[CH]CC1 | 430.5 |
| C-H | C=[C]C1CCC1COC + [H] | 450.8 |
| C-H | [CH]=CC1CCC1COC + [H] | 465.3 |